## Conformers (calculated, gas phase, atoms numbered as in the SMILES, hydrogens last, ±0.004 eV)

### O=C(/C=C\[C@@H](O)c1ccccc1)c1cccs1

conformer	shape	relative energy (eV)
1	O1-C2-C3-C4 -22°; C3-C4-C5-O6 74°; C4-C5-O6-H21 -70°; C4-C5-C7-C8 62°; O1-C2-C13-C14 -1°; hydrogen bond O6-H···O1 1.97 Å	0.000
2	O1-C2-C3-C4 19°; C3-C4-C5-O6 140°; C4-C5-O6-H21 174°; C4-C5-C7-C8 102°; O1-C2-C13-C14 -176°	0.018
3	O1-C2-C3-C4 14°; C3-C4-C5-O6 144°; C4-C5-O6-H21 174°; C4-C5-C7-C8 -73°; O1-C2-C13-C14 -175°	0.020
4	O1-C2-C3-C4 -4°; C3-C4-C5-O6 -34°; C4-C5-O6-H21 50°; C4-C5-C7-C8 -100°; O1-C2-C13-C14 178°; hydrogen bond O6-H···O1 1.74 Å	0.043
5	O1-C2-C3-C4 11°; C3-C4-C5-O6 145°; C4-C5-O6-H21 174°; C4-C5-C7-C8 105°; O1-C2-C13-C14 1°	0.045

### C[S@@](=O)NC(=S)NC(F)(F)F

conformer	shape	relative energy (eV)
1	C1-S2-N4-C5 89°; S2-N4-C5-S6 -14°; N4-C5-N7-C8 22°; C5-N7-C8-F9 175°	0.000
2	C1-S2-N4-C5 88°; S2-N4-C5-S6 -14°; N4-C5-N7-C8 -26°; C5-N7-C8-F9 66°	0.000
3	C1-S2-N4-C5 178°; S2-N4-C5-S6 -148°; N4-C5-N7-C8 180°; C5-N7-C8-F9 179°; hydrogen bond N7-H···O3 2.05 Å	0.061
4	C1-S2-N4-C5 92°; S2-N4-C5-S6 -19°; N4-C5-N7-C8 171°; C5-N7-C8-F9 -57°	0.146

### N#CC(F)(F)[C@@H](F)c1ccnc(OCCC(=O)c2cnns2)c1

conformer	shape	relative energy (eV)
1	C2-C3-C6-F7 -62°; C3-C6-C8-C9 80°; N11-C12-O13-C14 5°; C12-O13-C14-C15 75°; O13-C14-C15-C16 50°	0.000
2	C2-C3-C6-F7 55°; C3-C6-C8-C9 81°; N11-C12-O13-C14 4°; C12-O13-C14-C15 75°; O13-C14-C15-C16 52°	0.065
3	C2-C3-C6-F7 55°; C3-C6-C8-C9 82°; N11-C12-O13-C14 2°; C12-O13-C14-C15 76°; O13-C14-C15-C16 53°	0.067
4	C2-C3-C6-F7 -61°; C3-C6-C8-C9 84°; N11-C12-O13-C14 -3°; C12-O13-C14-C15 80°; O13-C14-C15-C16 174°	0.071
5	C2-C3-C6-F7 178°; C3-C6-C8-C9 -85°; N11-C12-O13-C14 4°; C12-O13-C14-C15 177°; O13-C14-C15-C16 -71°	0.097

### CS(=O)(=O)C1=C[C@@H]2C=CC[C@H]1C2

conformer	shape	relative energy (eV)
1	C1-S2-C5-C6 -117°	0.000
2	C1-S2-C5-C6 107°	0.046

### CC[C@@H]1OC[C@H]2C[C@@H](C(=O)C[C@@H]3CCOC3)N[C@@H]2S1

conformer	shape	relative energy (eV)
1	C1-C2-C3-O4 -63°; C7-C8-C9-O10 111°; C8-C9-C11-C12 177°; C9-C11-C12-C13 -174°; C2 on C3 equatorial; C7 on C6 equatorial; N17 on C18 equatorial	0.000
2	C1-C2-C3-O4 -174°; C7-C8-C9-O10 110°; C8-C9-C11-C12 174°; C9-C11-C12-C13 -173°; C2 on C3 equatorial; C7 on C6 equatorial; N17 on C18 equatorial	0.003
3	C1-C2-C3-O4 -61°; C7-C8-C9-O10 108°; C8-C9-C11-C12 167°; C9-C11-C12-C13 -174°; C2 on C3 equatorial; C7 on C6 equatorial; N17 on C18 equatorial	0.022
4	C1-C2-C3-O4 60°; C7-C8-C9-O10 -22°; C8-C9-C11-C12 168°; C9-C11-C12-C13 -69°; C2 on C3 equatorial; C7 on C6 equatorial; N17 on C18 equatorial	0.087
5	C1-C2-C3-O4 -174°; C7-C8-C9-O10 -2°; C8-C9-C11-C12 169°; C9-C11-C12-C13 -69°; C2 on C3 equatorial; C7 on C6 equatorial; N17 on C18 equatorial	0.100

### CC[C@@H]1OC[C@H]2C[C@@H](C(=O)C[C@@H]3CCOC3)N[C@H]2S1

conformer	shape	relative energy (eV)
1	C1-C2-C3-O4 57°; C7-C8-C9-O10 103°; C8-C9-C11-C12 159°; C9-C11-C12-C13 -67°; C2 on C3 equatorial; C7 on C6 equatorial; N17 on C18 axial; hydrogen bond N17-H···O10 2.18 Å	0.000
2	C1-C2-C3-O4 -65°; C7-C8-C9-O10 103°; C8-C9-C11-C12 -87°; C9-C11-C12-C13 -63°; C2 on C3 equatorial; C7 on C6 equatorial; N17 on C18 axial; hydrogen bond N17-H···O10 2.18 Å	0.013
3	C1-C2-C3-O4 -63°; C7-C8-C9-O10 132°; C8-C9-C11-C12 114°; C9-C11-C12-C13 179°	0.061
4	C1-C2-C3-O4 57°; C7-C8-C9-O10 101°; C8-C9-C11-C12 162°; C9-C11-C12-C13 63°; C2 on C3 equatorial; C7 on C6 equatorial; N17 on C18 axial; hydrogen bond N17-H···O10 2.17 Å	0.098
5	C1-C2-C3-O4 -171°; C7-C8-C9-O10 -98°; C8-C9-C11-C12 -150°; C9-C11-C12-C13 175°	0.101